## Calculated geometry (gas phase, Å, at the energy minimum)

18
C7H10O
C -0.830 1.475 -1.455
C 1.076 -3.209 0.193
C 0.010 0.227 0.504
H -0.631 2.755 1.483
H -0.156 -2.324 1.634
H -1.007 0.554 -1.992
C -0.329 1.491 -0.214
H -1.261 -1.187 -0.436
H 0.977 2.840 0.809
H 0.333 -1.094 -1.153
C 0.242 -2.268 0.630
C -0.196 -1.104 -0.199
H -1.078 2.396 -1.964
C -0.077 2.756 0.546
H 1.358 -4.043 0.818
H -0.368 3.622 -0.043
H 1.501 -3.166 -0.802
O 0.434 0.278 1.642

Structure: C=CCC(=O)C(=C)C